## Bonds broken and formed (calculated, isolated molecules, 298.15 K, bond dissociation enthalpies in kJ/mol, from a machine-learned potential, ±2 kJ/mol)

O=C(OCO)c1cccc(Cl)c1 + hydrogen fluoride (F) → OCF + O=C(O)c1cccc(Cl)c1; broken C-O in O=C(OCO)c1cccc(Cl)c1 391.6, F-H in hydrogen fluoride (F) 570.3; formed C-F in OCF 487.8, O-H in O=C(O)c1cccc(Cl)c1 460.3; ΔH 961.9 - 948.1 = 13.8 kJ/mol